Computed forces (eV/Å, ±0.009) and positions (Å), a distorted molecule. Atoms in the order of the SMILES, hydrogens last

## O=C/N=C\C=C/Cl

Energy above the relaxed shape: 0.185 eV

atom Fx Fy Fz x y z
O1 -1.588 -0.249 0.776 0.661 -1.133 -2.327
C2 1.870 1.566 -0.641 -0.454 -1.176 -1.807
N3 -0.005 -0.829 -0.331 -1.094 -0.045 -1.260
C4 -2.094 1.993 -1.141 -0.690 0.500 -0.177
C5 1.651 0.049 2.380 0.410 0.093 0.584
C6 -0.586 -0.336 -1.211 0.789 0.697 1.740
Cl7 -0.125 0.272 0.235 0.004 2.058 2.395
H8 -0.453 -0.790 -0.012 -1.084 -2.040 -1.833
H9 0.902 -1.310 -0.086 -1.267 1.439 0.109
H10 -0.023 -0.190 -0.257 1.022 -0.740 0.289
H11 0.451 -0.177 0.289 1.626 0.367 2.307